Calculated conformers (isolated molecules, atoms numbered as in the SMILES, hydrogens last, from a machine-learned potential, ±0.1 kcal/mol)

**CSCC(=O)Nc1cccc(F)c1**

| conformer | shape | energy above the lowest (kcal/mol) |
| --- | --- | --- |
| 1 | C1-S2-C3-C4 -67°; S2-C3-C4-O5 152°; C3-C4-N6-C7 -178°; C4-N6-C7-C8 179° | 0.00 |
| 2 | C1-S2-C3-C4 67°; S2-C3-C4-O5 -152°; C3-C4-N6-C7 178°; C4-N6-C7-C8 -2° | 0.26 |
| 3 | C1-S2-C3-C4 158°; S2-C3-C4-O5 148°; C3-C4-N6-C7 -178°; C4-N6-C7-C8 -179° | 2.64 |
| 4 | C1-S2-C3-C4 60°; S2-C3-C4-O5 67°; C3-C4-N6-C7 179°; C4-N6-C7-C8 179° | 4.28 |
| 5 | C1-S2-C3-C4 -179°; S2-C3-C4-O5 -179°; C3-C4-N6-C7 -180°; C4-N6-C7-C8 -1° | 4.41 |

**CSCC(=O)Nc1cccc(N)c1**

| conformer | shape | energy above the lowest (kcal/mol) |
| --- | --- | --- |
| 1 | C1-S2-C3-C4 -66°; S2-C3-C4-O5 153°; C3-C4-N6-C7 -180°; C4-N6-C7-C8 -175°; C10-C11-N12-H23 28° | 0.00 |
| 2 | C1-S2-C3-C4 -68°; S2-C3-C4-O5 158°; C3-C4-N6-C7 -179°; C4-N6-C7-C8 -177°; C10-C11-N12-H23 -158° | 0.01 |
| 3 | C1-S2-C3-C4 67°; S2-C3-C4-O5 -154°; C3-C4-N6-C7 178°; C4-N6-C7-C8 -2°; C10-C11-N12-H23 -155° | 0.78 |
| 4 | C1-S2-C3-C4 -160°; S2-C3-C4-O5 -147°; C3-C4-N6-C7 177°; C4-N6-C7-C8 178°; C10-C11-N12-H23 -158° | 2.68 |

**CSCC(=O)Nc1cccc(NC(C)=O)c1**

| conformer | shape | energy above the lowest (kcal/mol) |
| --- | --- | --- |
| 1 | C1-S2-C3-C4 -66°; S2-C3-C4-O5 153°; C3-C4-N6-C7 -178°; C4-N6-C7-C8 -180°; C10-C11-N12-C13 -2° | 0.00 |
| 2 | C1-S2-C3-C4 67°; S2-C3-C4-O5 -154°; C3-C4-N6-C7 179°; C4-N6-C7-C8 177°; C10-C11-N12-C13 1° | 0.02 |
| 3 | C1-S2-C3-C4 67°; S2-C3-C4-O5 -152°; C3-C4-N6-C7 179°; C4-N6-C7-C8 -178°; C10-C11-N12-C13 0° | 0.04 |
| 4 | C1-S2-C3-C4 -67°; S2-C3-C4-O5 155°; C3-C4-N6-C7 -179°; C4-N6-C7-C8 4°; C10-C11-N12-C13 -177° | 0.20 |
| 5 | C1-S2-C3-C4 68°; S2-C3-C4-O5 -156°; C3-C4-N6-C7 178°; C4-N6-C7-C8 -3°; C10-C11-N12-C13 -178° | 0.23 |

**CSCC(=O)Nc1cccc(O)c1**

| conformer | shape | energy above the lowest (kcal/mol) |
| --- | --- | --- |
| 1 | C1-S2-C3-C4 -67°; S2-C3-C4-O5 155°; C3-C4-N6-C7 -179°; C4-N6-C7-C8 -178°; C10-C11-O12-H23 -179° | 0.00 |
| 2 | C1-S2-C3-C4 67°; S2-C3-C4-O5 -153°; C3-C4-N6-C7 178°; C4-N6-C7-C8 -1°; C10-C11-O12-H23 -1° | 0.86 |
| 3 | C1-S2-C3-C4 -67°; S2-C3-C4-O5 155°; C3-C4-N6-C7 -179°; C4-N6-C7-C8 -179°; C10-C11-O12-H23 -1° | 0.95 |
| 4 | C1-S2-C3-C4 67°; S2-C3-C4-O5 -154°; C3-C4-N6-C7 179°; C4-N6-C7-C8 0°; C10-C11-O12-H23 -179° | 1.39 |

**CSc1cccc(NC(=O)CBr)c1**

| conformer | shape | energy above the lowest (kcal/mol) |
| --- | --- | --- |
| 1 | C1-S2-C3-C4 -179°; C6-C7-N8-C9 -177°; C7-N8-C9-O10 0°; N8-C9-C11-Br12 2° | 0.00 |
| 2 | C1-S2-C3-C4 4°; C6-C7-N8-C9 -1°; C7-N8-C9-O10 0°; N8-C9-C11-Br12 -4° | 0.83 |

**CSc1cccc(NC(=O)CC(N)=O)c1**

| conformer | shape | energy above the lowest (kcal/mol) |
| --- | --- | --- |
| 1 | C1-S2-C3-C4 180°; C6-C7-N8-C9 -175°; C7-N8-C9-O10 -2°; N8-C9-C11-C12 -38°; C9-C11-C12-N13 -128°; hydrogen bond N8-H···O14 1.93 Å | 0.00 |
| 2 | C1-S2-C3-C4 2°; C6-C7-N8-C9 -5°; C7-N8-C9-O10 1°; N8-C9-C11-C12 36°; C9-C11-C12-N13 132°; hydrogen bond N8-H···O14 1.91 Å | 0.89 |
| 3 | C1-S2-C3-C4 -179°; C6-C7-N8-C9 -133°; C7-N8-C9-O10 -175°; N8-C9-C11-C12 -112°; C9-C11-C12-N13 -53°; hydrogen bond N13-H···O10 2.13 Å | 1.12 |